Bond dissociation enthalpies of C[Si](C)(C)C(O)Cc1ccc([N+](=O)[O-])cc1, computed (isolated molecules, 298.15 K, ±3 kJ/mol)

bond,radicals formed,bond dissociation enthalpy (kJ/mol)
C-C,C[Si](C)(C)[CH]O + [CH2]c1ccc([N+](=O)[O-])cc1,291
C-N,C[Si](C)(C)C(O)Cc1cc[c]cc1 + O=[N+][O-],309
C-Si,C[Si](C)C + O=[N+]([O-])c1ccc(C[CH]O)cc1,348
C-H,C[Si](C)(C)C(O)[CH]c1ccc([N+](=O)[O-])cc1 + [H],359
C-H,C[Si](C)(C)[C](O)Cc1ccc([N+](=O)[O-])cc1 + [H],372
C-O,C[Si](C)(C)[CH]Cc1ccc([N+](=O)[O-])cc1 + [OH],376
C-Si,[CH3] + C[Si](C)C(O)Cc1ccc([N+](=O)[O-])cc1,390
O-H,C[Si](C)(C)C([O])Cc1ccc([N+](=O)[O-])cc1 + [H],395
C-H,[CH2][Si](C)(C)C(O)Cc1ccc([N+](=O)[O-])cc1 + [H],422
C-C,[CH2]C(O)[Si](C)(C)C + O=[N+]([O-])c1cc[c]cc1,428
C-H,C[Si](C)(C)C(O)Cc1[c]cc([N+](=O)[O-])cc1 + [H],475
C-H,C[Si](C)(C)C(O)Cc1c[c]c([N+](=O)[O-])cc1 + [H],483